A relaxed molecule: computed positions (Å); atoms in the order of the SMILES, hydrogens last

Positions:
N1 -2.672 2.175 3.531
C2 -2.085 1.715 2.644
C3 -1.361 1.139 1.550
C4 -1.835 -0.020 0.933
C5 -1.128 -0.587 -0.115
C6 0.059 -0.003 -0.561
N7 0.733 -0.536 -1.669
C8 1.131 -1.936 -1.636
C9 2.148 -0.856 -1.541
C10 0.528 1.160 0.054
C11 -0.176 1.727 1.103
H12 -2.752 -0.473 1.281
H13 -1.495 -1.481 -0.600
H14 1.001 -2.478 -2.560
H15 0.915 -2.486 -0.729
H16 2.757 -0.609 -2.397
H17 2.601 -0.694 -0.572
H18 1.442 1.615 -0.299
H19 0.188 2.625 1.583

Bonds of each atom but hydrogen, with their lengths:
N1: C2 1.159
C2: N1 1.159, C3 1.433
C3: C2 1.433, C4 1.396, C11 1.396
C4: C3 1.396, C5 1.386, H12 1.080
C5: C4 1.386, C6 1.396, H13 1.081
C6: C5 1.396, N7 1.402, C10 1.397
N7: C6 1.402, C8 1.456, C9 1.456
C8: N7 1.456, C9 1.487, H14 1.079, H15 1.082
C9: N7 1.456, C8 1.487, H16 1.079, H17 1.082
C10: C6 1.397, C11 1.385, H18 1.080
C11: C3 1.396, C10 1.385, H19 1.081

Triple bond: N1#C2
Aromatic bonds: C3:C4, C3:C11, C4:C5, C5:C6, C6:C10, C10:C11

SMILES: N#Cc1ccc(N2CC2)cc1